**Reaction energies (calculated, isolated molecules, 298.15 K, from a machine-learned potential, ±2 kJ/mol)**

reaction: type | heat of reaction (kJ/mol)
C=C=CCC#CC + Br -> CC#CCC=CCBr: addition of hydrogen bromide to the C=C bond | -119